Effects of one substituent, computed (isolated molecules, 298.15 K, machine-learned potential, ±0.02 eV)

Bond dissociation enthalpy

substituent: molecule; product; bond dissociation enthalpy (eV)
methylsulfonyl: CS(=O)(=O)CCCCN; CS(=O)(=O)CCC[CH]N + [H]; 3.905
formyl: NCCCCC=O; N[CH]CCCC=O + [H]; 3.937
carbamoyl: NCCCCC(N)=O; N[CH]CCCC(N)=O + [H]; 3.938
nitro: NCCCC[N+](=O)[O-]; N[CH]CCC[N+](=O)[O-] + [H]; 3.944
amino: NCCCCN; N[CH]CCCN + [H]; 3.948
carboxy: NCCCCC(=O)O; N[CH]CCCC(=O)O + [H]; 3.954
acetyl: CC(=O)CCCCN; CC(=O)CCC[CH]N + [H]; 3.969
mercapto: NCCCCS; N[CH]CCCS + [H]; 3.980
ethynyl: C#CCCCCN; C#CCCC[CH]N + [H]; 3.982
hydroxymethyl: NCCCCCO; N[CH]CCCCO + [H]; 3.982
bromo: NCCCCBr; N[CH]CCCBr + [H]; 3.985
acetoxy: CC(=O)OCCCCN; CC(=O)OCCC[CH]N + [H]; 3.988
isopropyl: CC(C)CCCCN; CC(C)CCC[CH]N + [H]; 3.991
H: CCCCN; CCC[CH]N + [H]; 3.992
vinyl: C=CCCCCN; C=CCCC[CH]N + [H]; 3.995
cyclopropyl: NCCCCC1CC1; N[CH]CCCC1CC1 + [H]; 3.999
aminomethyl: NCCCCCN; N[CH]CCCCN + [H]; 4.001
methylthio: CSCCCCN; CSCCC[CH]N + [H]; 4.002
dimethylamino: CN(C)CCCCN; CN(C)CCC[CH]N + [H]; 4.017
hydroxy: NCCCCO; N[CH]CCCO + [H]; 4.055

Deprotonation enthalpy

substituent: molecule; product; deprotonation enthalpy (eV)
hydroxymethyl: NC(N)C(=O)NCCO; [NH-]C(N)C(=O)NCCO; 15.872
carbamoyl: NC(=O)CNC(=O)C(N)N; [NH-]C(N)C(=O)NCC(N)=O; 15.889
methylsulfonyl: CS(=O)(=O)CNC(=O)C(N)N; CS(=O)(=O)CNC(=O)C([NH-])N; 16.005
acetyl: CC(=O)CNC(=O)C(N)N; CC(=O)CNC(=O)C([NH-])N; 16.033
trifluoromethyl: NC(N)C(=O)NCC(F)(F)F; [NH-]C(N)C(=O)NCC(F)(F)F; 16.066
formyl: NC(N)C(=O)NCC=O; [NH-]C(N)C(=O)NCC=O; 16.096
aminomethyl: NCCNC(=O)C(N)N; [NH-]C(N)C(=O)NCCN; 16.096
acetoxy: CC(=O)OCNC(=O)C(N)N; CC(=O)OCNC(=O)C([NH-])N; 16.165
phenyl: NC(N)C(=O)NCc1ccccc1; [NH-]C(N)C(=O)NCc1ccccc1; 16.219
dimethylamino: CN(C)CNC(=O)C(N)N; CN(C)CNC(=O)C([NH-])N; 16.224
fluoro: NC(N)C(=O)NCF; [NH-]C(N)C(=O)NCF; 16.230
fluoromethyl: NC(N)C(=O)NCCF; [NH-]C(N)C(=O)NCCF; 16.245
tert-butyl: CC(C)(C)CNC(=O)C(N)N; CC(C)(C)CNC(=O)C([NH-])N; 16.259
mercapto: NC(N)C(=O)NCS; [NH-]C(N)C(=O)NCS; 16.268
benzyl: NC(N)C(=O)NCCc1ccccc1; [NH-]C(N)C(=O)NCCc1ccccc1; 16.278
cyclopropyl: NC(N)C(=O)NCC1CC1; [NH-]C(N)C(=O)NCC1CC1; 16.280
methoxycarbonyl: COC(=O)CNC(=O)C(N)N; COC(=O)CNC(=O)C([NH-])N; 16.285
isopropyl: CC(C)CNC(=O)C(N)N; CC(C)CNC(=O)C([NH-])N; 16.290
methyl: CCNC(=O)C(N)N; CCNC(=O)C([NH-])N; 16.329
H: CNC(=O)C(N)N; CNC(=O)C([NH-])N; 16.466

Proton affinity

substituent: molecule; product; proton affinity (eV)
nitro: O=[N+]([O-])N1CCC(c2ccccc2)C1; O=[N+]([O-])[NH+]1CCC(c2ccccc2)C1; 8.661
trifluoromethyl: FC(F)(F)N1CCC(c2ccccc2)C1; FC(F)(F)[NH+]1CCC(c2ccccc2)C1; 9.124
fluoro: FN1CCC(c2ccccc2)C1; F[NH+]1CCC(c2ccccc2)C1; 9.139
ethynyl: C#CN1CCC(c2ccccc2)C1; C#C[NH+]1CCC(c2ccccc2)C1; 9.317
chloro: ClN1CCC(c2ccccc2)C1; Cl[NH+]1CCC(c2ccccc2)C1; 9.367
mercapto: SN1CCC(c2ccccc2)C1; S[NH+]1CCC(c2ccccc2)C1; 9.447
methylthio: CSN1CCC(c2ccccc2)C1; CS[NH+]1CCC(c2ccccc2)C1; 9.689
vinyl: C=CN1CCC(c2ccccc2)C1; C=C[NH+]1CCC(c2ccccc2)C1; 9.777
amino: NN1CCC(c2ccccc2)C1; N[NH+]1CCC(c2ccccc2)C1; 9.790
acetamido: CC(=O)NN1CCC(c2ccccc2)C1; CC(=O)N[NH+]1CCC(c2ccccc2)C1; 9.796
H: c1ccc(C2CCNC2)cc1; c1ccc(C2CC[NH2+]C2)cc1; 9.957
hydroxymethyl: OCN1CCC(c2ccccc2)C1; OC[NH+]1CCC(c2ccccc2)C1; 9.971
methyl: CN1CCC(c2ccccc2)C1; C[NH+]1CCC(c2ccccc2)C1; 9.997
dimethylamino: CN(C)N1CCC(c2ccccc2)C1; CN(C)[NH+]1CCC(c2ccccc2)C1; 10.049
cyclopropyl: c1ccc(C2CCN(C3CC3)C2)cc1; c1ccc(C2CC[NH+](C3CC3)C2)cc1; 10.097
aminomethyl: NCN1CCC(c2ccccc2)C1; NC[NH+]1CCC(c2ccccc2)C1; 10.145
ethyl: CCN1CCC(c2ccccc2)C1; CC[NH+]1CCC(c2ccccc2)C1; 10.190
isopropyl: CC(C)N1CCC(c2ccccc2)C1; CC(C)[NH+]1CCC(c2ccccc2)C1; 10.231
benzyl: c1ccc(CN2CCC(c3ccccc3)C2)cc1; c1ccc(C[NH+]2CCC(c3ccccc3)C2)cc1; 10.238
tert-butyl: CC(C)(C)N1CCC(c2ccccc2)C1; CC(C)(C)[NH+]1CCC(c2ccccc2)C1; 10.370